## Heats of reaction, calculated (isolated molecules, 298.15 K, ±0.02 eV)

reaction                                           reaction enthalpy (eV)  ΔG (eV)
COC1CCN1 + ClCl ⇌ COC1(Cl)CCN1 + Cl                -1.616                  -1.585
N#CC1CCC(=O)N1 + ClCl ⇌ N#CC1NC(=O)CC1Cl + Cl      -1.182                  -1.160
O=C(C[SiH3])SCF + C ⇌ CC[SiH3] + O=CSCF            0.554                   0.473
OC1CN=NN1 ⇌ c1c[nH]nn1 + O                         -0.506                  -0.988
COCC1CCCO1 + ClCl ⇌ COC(Cl)C1CCCO1 + Cl            -1.531                  -1.498
C=CCC(=O)C(=O)O + ClCl ⇌ C=CC(Cl)C(=O)C(=O)O + Cl  -1.088                  -1.061
C=NOC(=O)CC(C)C + [H][H] ⇌ CNOC(=O)CC(C)C          -0.961                  -0.579
CC(C#N)CCN(C)C + ClCl ⇌ CC(C#N)C(Cl)CN(C)C + Cl    -1.268                  -1.238
Nc1ccc(C=O)nc1 + O ⇌ Nc1ccc(C(O)O)nc1              -0.189                  0.295
CC(C)[SiH2]OCS + ClCl ⇌ CC(CCl)[SiH2]OCS + Cl      -1.264                  -1.237
CC(S)CCN(C)C + C ⇌ CC(C)S + CCN(C)C                0.153                   0.055